**Calculated reaction enthalpies from bond strengths (gas phase, 298.15 K, bond dissociation enthalpies in kcal/mol, from a machine-learned potential, ±0.5 kcal/mol)**

CS(=O)(=O)CN + hydrogen peroxide, OO → CS(=O)(=O)CO + hydroxylamine, NO
Broken: C-N in CS(=O)(=O)CN 90.0, O-O in hydrogen peroxide, OO 50.1
Formed: C-O in CS(=O)(=O)CO 97.1, N-O in hydroxylamine, NO 63.6
ΔH = 140.1 - 160.7 = -20.6 kcal/mol